A molecule relaxed and distorted: calculated positions (Å); atoms in the order of the SMILES, hydrogens last

Br[C@H]1COOO1

0.364 eV higher:
{"atoms": ["Br", "C", "C", "O", "O", "O", "H", "H", "H"],
 "positions": [[-1.227, -1.895, -0.671], [-0.78, -0.122, 0.021], [0.68, -0.09, 0.518], [1.202, 1.065, -0.112], [0.538, 0.999, -1.373], [-0.847, 0.871, -0.944], [-1.534, 0.097, 0.769], [0.759, 0.063, 1.59], [1.146, -0.879, 0.238]]}

Relaxed:
{"atoms": ["Br", "C", "C", "O", "O", "O", "H", "H", "H"],
 "positions": [[-1.227, -1.895, -0.671], [-0.78, -0.122, 0.021], [0.68, -0.09, 0.518], [1.202, 1.065, -0.112], [0.538, 0.999, -1.373], [-0.847, 0.871, -0.944], [-1.534, 0.097, 0.769], [0.759, 0.063, 1.59], [1.208, -0.986, 0.2]]}